# Computed conformers (gas phase, atoms numbered as in the SMILES, hydrogens last, ±0.004 eV)

## O=C(O)[C@H]1CC[C@H](OC(F)(F)F)C1

conformer: shape, relative energy (eV)
- 1: O1-C2-O3-H14 1°; O1-C2-C4-C5 -89°; C6-C7-O8-C9 151°; C7-O8-C9-F10 58°, 0.000
- 2: O1-C2-O3-H14 -1°; O1-C2-C4-C5 -18°; C6-C7-O8-C9 149°; C7-O8-C9-F10 -64°, 0.017
- 3: O1-C2-O3-H14 1°; O1-C2-C4-C5 -101°; C6-C7-O8-C9 94°; C7-O8-C9-F10 64°, 0.047
- 4: O1-C2-O3-H14 0°; O1-C2-C4-C5 122°; C6-C7-O8-C9 101°; C7-O8-C9-F10 -56°, 0.050
- 5: O1-C2-O3-H14 1°; O1-C2-C4-C5 -98°; C6-C7-O8-C9 155°; C7-O8-C9-F10 -64°, 0.052

## O=C(O)[C@H]1CC[C@H](c2ccncc2)C1

- 1: O1-C2-O3-H15 1°; O1-C2-C4-C5 -99°; C6-C7-C8-C9 -56°, 0.000
- 2: O1-C2-O3-H15 -1°; O1-C2-C4-C5 -23°; C6-C7-C8-C9 -59°, 0.005
- 3: O1-C2-O3-H15 0°; O1-C2-C4-C5 -13°; C6-C7-C8-C9 -59°, 0.015
- 4: O1-C2-O3-H15 1°; O1-C2-C4-C5 -99°; C6-C7-C8-C9 0°, 0.017
- 5: O1-C2-O3-H15 0°; O1-C2-C4-C5 -105°; C6-C7-C8-C9 -51°, 0.018

## O=C(O)[C@H]1CC[C@@H](c2ccncc2)C1

- 1: O1-C2-O3-H15 1°; O1-C2-C4-C5 -95°; C6-C7-C8-C9 -115°, 0.000
- 2: O1-C2-O3-H15 -1°; O1-C2-C4-C5 -20°; C6-C7-C8-C9 -120°, 0.039
- 3: O1-C2-O3-H15 -1°; O1-C2-C4-C5 -24°; C6-C7-C8-C9 58°, 0.046
- 4: O1-C2-O3-H15 -1°; O1-C2-C4-C5 -16°; C6-C7-C8-C9 6°, 0.064

## O=C(O)C1CCCC1

- 1: O1-C2-O3-H9 1°; O1-C2-C4-C5 18°, 0.000
- 2: O1-C2-O3-H9 0°; O1-C2-C4-C5 101°, 0.010
- 3: O1-C2-O3-H9 -180°; O1-C2-C4-C5 -108°, 0.203
- 4: O1-C2-O3-H9 -179°; O1-C2-C4-C5 -109°, 0.257

## O=C(O)C[C@H]1CC[C@H](Cc2ccccc2)C1

- 1: O1-C2-O3-H17 0°; O1-C2-C4-C5 -7°; C2-C4-C5-C6 175°; C7-C8-C9-C10 63°; C8-C9-C10-C11 -99°, 0.000
- 2: O1-C2-O3-H17 -1°; O1-C2-C4-C5 -13°; C2-C4-C5-C6 174°; C7-C8-C9-C10 178°; C8-C9-C10-C11 -76°, 0.003
- 3: O1-C2-O3-H17 1°; O1-C2-C4-C5 10°; C2-C4-C5-C6 66°; C7-C8-C9-C10 -175°; C8-C9-C10-C11 -73°, 0.010
- 4: O1-C2-O3-H17 1°; O1-C2-C4-C5 16°; C2-C4-C5-C6 65°; C7-C8-C9-C10 178°; C8-C9-C10-C11 -71°, 0.011
- 5: O1-C2-O3-H17 0°; O1-C2-C4-C5 -3°; C2-C4-C5-C6 -65°; C7-C8-C9-C10 61°; C8-C9-C10-C11 -101°, 0.021

## O=C(O)C[C@H]1CC[C@@H](Cc2ccccc2)C1

- 1: O1-C2-O3-H17 1°; O1-C2-C4-C5 10°; C2-C4-C5-C6 66°; C7-C8-C9-C10 -177°; C8-C9-C10-C11 -100°, 0.000
- 2: O1-C2-O3-H17 -1°; O1-C2-C4-C5 -13°; C2-C4-C5-C6 174°; C7-C8-C9-C10 -64°; C8-C9-C10-C11 -77°, 0.006
- 3: O1-C2-O3-H17 -1°; O1-C2-C4-C5 -15°; C2-C4-C5-C6 175°; C7-C8-C9-C10 -176°; C8-C9-C10-C11 -96°, 0.014
- 4: O1-C2-O3-H17 -1°; O1-C2-C4-C5 110°; C2-C4-C5-C6 -177°; C7-C8-C9-C10 -178°; C8-C9-C10-C11 -96°, 0.022
- 5: O1-C2-O3-H17 0°; O1-C2-C4-C5 -114°; C2-C4-C5-C6 59°; C7-C8-C9-C10 -178°; C8-C9-C10-C11 77°, 0.023